Deprotonation enthalpies of CN=C(CC(=O)O)C(=O)OC (computed, isolated molecules, 298.15 K, from a machine-learned potential, ±0.5 kcal/mol)

| ion formed | atom | deprotonation enthalpy (kcal/mol) |
| --- | --- | --- |
| CN=C(CC(=O)[O-])C(=O)OC | O | 336.3 |
| CN=C([CH-]C(=O)O)C(=O)OC | C | 338.2 |